**Conformers (calculated, isolated molecules, atoms numbered as in the SMILES, hydrogens last, ±0.1 kcal/mol)**

CC(=O)C[C@@H]1CC[C@@H](N)C1:

conformer  shape                                                    ΔE (kcal/mol)
1          C1-C2-C4-C5 68°; C2-C4-C5-C6 176°; C7-C8-N9-H22 -64°     0.00
2          C1-C2-C4-C5 168°; C2-C4-C5-C6 -64°; C7-C8-N9-H22 57°     0.37
3          C1-C2-C4-C5 -170°; C2-C4-C5-C6 -173°; C7-C8-N9-H22 65°   0.41
4          C1-C2-C4-C5 -177°; C2-C4-C5-C6 -173°; C7-C8-N9-H22 65°   0.42
5          C1-C2-C4-C5 -175°; C2-C4-C5-C6 -173°; C7-C8-N9-H22 -69°  0.44

CC(=O)C[C@@H]1CC[C@H](N)C1:

conformer  shape                                                    ΔE (kcal/mol)
1          C1-C2-C4-C5 170°; C2-C4-C5-C6 -65°; C7-C8-N9-H22 65°     0.00
2          C1-C2-C4-C5 80°; C2-C4-C5-C6 -178°; C7-C8-N9-H22 69°     0.67
3          C1-C2-C4-C5 174°; C2-C4-C5-C6 -66°; C7-C8-N9-H22 179°    0.80
4          C1-C2-C4-C5 -170°; C2-C4-C5-C6 -175°; C7-C8-N9-H22 63°   0.89
5          C1-C2-C4-C5 -168°; C2-C4-C5-C6 -173°; C7-C8-N9-H22 -64°  0.91

C[S@@](=O)CN(C=O)Cc1cccs1:

conformer  shape                                                                                        ΔE (kcal/mol)
1          C1-S2-C4-N5 -49°; S2-C4-N5-C6 105°; C4-N5-C6-O7 -5°; C4-N5-C8-C9 120°; N5-C8-C9-C10 -85°     0.00
2          C1-S2-C4-N5 -177°; S2-C4-N5-C6 -100°; C4-N5-C6-O7 1°; C4-N5-C8-C9 63°; N5-C8-C9-C10 72°      0.51
3          C1-S2-C4-N5 180°; S2-C4-N5-C6 -111°; C4-N5-C6-O7 -177°; C4-N5-C8-C9 57°; N5-C8-C9-C10 -103°  0.81
4          C1-S2-C4-N5 -178°; S2-C4-N5-C6 91°; C4-N5-C6-O7 -174°; C4-N5-C8-C9 -57°; N5-C8-C9-C10 117°   1.11
5          C1-S2-C4-N5 64°; S2-C4-N5-C6 -96°; C4-N5-C6-O7 174°; C4-N5-C8-C9 -70°; N5-C8-C9-C10 111°     1.50

CCO[C@]1(C#Cc2nnns2)C[C@@H](C[C@@H](O)C(C)(C)C)C1:

conformer  shape                                                                                                 ΔE (kcal/mol)
1          C1-C2-O3-C4 112°; C2-O3-C4-C5 -61°; C12-C13-C14-C15 174°; C13-C14-C15-O16 70°; C14-C15-O16-H33 -169°  0.00
2          C1-C2-O3-C4 177°; C2-O3-C4-C5 59°; C12-C13-C14-C15 172°; C13-C14-C15-O16 60°; C14-C15-O16-H33 60°     0.16
3          C1-C2-O3-C4 177°; C2-O3-C4-C5 59°; C12-C13-C14-C15 -77°; C13-C14-C15-O16 64°; C14-C15-O16-H33 -60°    0.59
4          C1-C2-O3-C4 -178°; C2-O3-C4-C5 -60°; C12-C13-C14-C15 64°; C13-C14-C15-O16 84°; C14-C15-O16-H33 -171°  1.01
5          C1-C2-O3-C4 -120°; C2-O3-C4-C5 63°; C12-C13-C14-C15 -76°; C13-C14-C15-O16 64°; C14-C15-O16-H33 -171°  1.13

CCO[C@]1(C#Cc2nnns2)C[C@H](C[C@@H](O)C(C)(C)C)C1:

conformer  shape                                                                                                  ΔE (kcal/mol)
1          C1-C2-O3-C4 177°; C2-O3-C4-C5 63°; C12-C13-C14-C15 66°; C13-C14-C15-O16 65°; C14-C15-O16-H33 -63°      0.00
2          C1-C2-O3-C4 177°; C2-O3-C4-C5 64°; C12-C13-C14-C15 -179°; C13-C14-C15-O16 60°; C14-C15-O16-H33 61°     0.15
3          C1-C2-O3-C4 111°; C2-O3-C4-C5 -62°; C12-C13-C14-C15 -178°; C13-C14-C15-O16 66°; C14-C15-O16-H33 -170°  0.85
4          C1-C2-O3-C4 120°; C2-O3-C4-C5 -61°; C12-C13-C14-C15 68°; C13-C14-C15-O16 59°; C14-C15-O16-H33 57°      1.61
5          C1-C2-O3-C4 175°; C2-O3-C4-C5 63°; C12-C13-C14-C15 -172°; C13-C14-C15-O16 133°; C14-C15-O16-H33 -174°  1.66

C=C[C@@H](OC/C=C/NC(C)=O)c1ccc(N)cc1:

conformer  shape                                                                                        ΔE (kcal/mol)
1          C1-C2-C3-O4 -137°; C2-C3-O4-C5 -174°; C3-O4-C5-C6 65°; O4-C5-C6-C7 -114°; C6-C7-N8-C9 -174°  0.00
2          C1-C2-C3-O4 121°; C2-C3-O4-C5 -68°; C3-O4-C5-C6 -69°; O4-C5-C6-C7 116°; C6-C7-N8-C9 178°     0.89
3          C1-C2-C3-O4 -2°; C2-C3-O4-C5 -102°; C3-O4-C5-C6 -81°; O4-C5-C6-C7 -10°; C6-C7-N8-C9 -179°    1.92
4          C1-C2-C3-O4 124°; C2-C3-O4-C5 -68°; C3-O4-C5-C6 -67°; O4-C5-C6-C7 118°; C6-C7-N8-C9 177°     2.38